Computed electron affinities of radicals (isolated molecules, 298.15 K, machine-learned potential, ±0.6 kcal/mol):

radical: anion | electron affinity (kcal/mol)
CC(C)(C)c1cnc(CSC2CO[C](C(=O)O)C2)c(C#N)n1: CC(C)(C)c1cnc(CSC2CO[C-](C(=O)O)C2)c(C#N)n1 | 42.6
CC(C)(C)c1cnnc(CC(=O)[C]2CC2)c1: CC(C)(C)c1cnnc(CC(=O)[C-]2CC2)c1 | 48.7
CC(C)(C)c1cnnc([CH]C(=O)C2CC2)c1: CC(C)(C)c1cnnc([CH-]C(=O)C2CC2)c1 | 58.2
CC(C)(C)C1=CN=C(Cc2cccnc2)[N]1: CC(C)(C)c1cnc(Cc2cccnc2)[n-]1 | 63.8
CC(C)(C)c1coc(C(=O)[N]C2(C=NO)CC2)c1: CC(C)(C)c1coc(C(=O)[N-]C2(C=NO)CC2)c1 | 68.8
CC(C)(C)c1cncnc1C([O])=O: CC(C)(C)c1cncnc1C(=O)[O-] | 93.6
CC(C)(C)c1cnc(CSC2COC(C([O])=O)C2)c(C#N)n1: CC(C)(C)c1cnc(CSC2COC(C(=O)[O-])C2)c(C#N)n1 | 96.2